## Electron affinities of radicals, computed (gas phase, 298.15 K, from a machine-learned potential, ±0.6 kcal/mol)

| radical | anion | electron affinity (kcal/mol) |
| --- | --- | --- |
| [NH]Cc1cc(C=O)cc(F)n1 | [NH-]Cc1cc(C=O)cc(F)n1 | 37.9 |
| [NH]Cc1cc(CN)nc(Cc2ccccc2)c1 | [NH-]Cc1cc(CN)nc(Cc2ccccc2)c1 | 30.5 |
| [NH]Cc1cc(CN)cc(Cc2ccccc2)n1 | [NH-]Cc1cc(CN)cc(Cc2ccccc2)n1 | 25.9 |